Conformers (calculated, gas phase, atoms numbered as in the SMILES, hydrogens last, from a machine-learned potential, ±0.4 kJ/mol):

CC(=O)Nc1nnc(Cl)c(F)n1

| conformer | shape | ΔE (kJ/mol) |
| --- | --- | --- |
| 1 | C1-C2-N4-C5 0°; C2-N4-C5-N6 0° | 0.0 |
| 2 | C1-C2-N4-C5 -1°; C2-N4-C5-N6 -179° | 0.8 |
| 3 | C1-C2-N4-C5 179°; C2-N4-C5-N6 -164° | 11.2 |
| 4 | C1-C2-N4-C5 -179°; C2-N4-C5-N6 17° | 17.7 |

CC(=O)Nc1nnc(F)cc1NC(=O)c1ccccc1N

| conformer | shape | ΔE (kJ/mol) |
| --- | --- | --- |
| 1 | C1-C2-N4-C5 -166°; C2-N4-C5-N6 137°; C10-C11-N12-C13 20°; C11-N12-C13-O14 8°; N12-C13-C15-C16 21°; hydrogen bond N12-H···O3 1.78 Å; hydrogen bond N21-H···O14 1.93 Å | 0.0 |
| 2 | C1-C2-N4-C5 -163°; C2-N4-C5-N6 113°; C10-C11-N12-C13 -5°; C11-N12-C13-O14 1°; N12-C13-C15-C16 -155°; hydrogen bond N21-H···O3 2.18 Å | 13.3 |
| 3 | C1-C2-N4-C5 169°; C2-N4-C5-N6 -131°; C10-C11-N12-C13 -9°; C11-N12-C13-O14 -2°; N12-C13-C15-C16 -144°; hydrogen bond N12-H···O3 1.83 Å | 19.4 |
| 4 | C1-C2-N4-C5 -168°; C2-N4-C5-N6 132°; C10-C11-N12-C13 21°; C11-N12-C13-O14 -150°; N12-C13-C15-C16 34°; hydrogen bond N12-H···O3 1.85 Å; hydrogen bond N21-H···O14 2.03 Å | 22.6 |
| 5 | C1-C2-N4-C5 13°; C2-N4-C5-N6 108°; C10-C11-N12-C13 -1°; C11-N12-C13-O14 2°; N12-C13-C15-C16 164° | 33.8 |

CC(=O)Nc1nnc(F)nc1S(N)(=O)=O

| conformer | shape | ΔE (kJ/mol) |
| --- | --- | --- |
| 1 | C1-C2-N4-C5 -180°; C2-N4-C5-N6 131°; N10-C11-S12-N13 -84°; C11-S12-N13-H20 73°; hydrogen bond N13-H···O3 1.99 Å | 0.0 |
| 2 | C1-C2-N4-C5 174°; C2-N4-C5-N6 -130°; N10-C11-S12-N13 84°; C11-S12-N13-H20 60°; hydrogen bond N13-H···O3 1.99 Å | 1.3 |
| 3 | C1-C2-N4-C5 8°; C2-N4-C5-N6 18°; N10-C11-S12-N13 25°; C11-S12-N13-H20 -63°; hydrogen bond N4-H···O15 2.08 Å | 10.2 |
| 4 | C1-C2-N4-C5 -7°; C2-N4-C5-N6 -15°; N10-C11-S12-N13 -39°; C11-S12-N13-H20 -114°; hydrogen bond N4-H···O14 1.99 Å | 16.6 |
| 5 | C1-C2-N4-C5 -171°; C2-N4-C5-N6 130°; N10-C11-S12-N13 47°; C11-S12-N13-H20 -101° | 24.2 |

CC(=O)Nc1nnc(NC(=O)Nc2nnc[nH]2)[nH]1

| conformer | shape | ΔE (kJ/mol) |
| --- | --- | --- |
| 1 | C1-C2-N4-C5 177°; C2-N4-C5-N6 -178°; N7-C8-N9-C10 3°; C8-N9-C10-O11 178°; N9-C10-N12-C13 179°; hydrogen bond N12-H···N7 1.90 Å; hydrogen bond N17-H···O11 2.06 Å; hydrogen bond N18-H···O3 2.02 Å | 0.0 |
| 2 | C1-C2-N4-C5 180°; C2-N4-C5-N6 180°; N7-C8-N9-C10 -180°; C8-N9-C10-O11 0°; N9-C10-N12-C13 180°; hydrogen bond N17-H···O11 2.09 Å; hydrogen bond N18-H···O3 2.13 Å; hydrogen bond N18-H···O11 2.19 Å | 5.9 |
| 3 | C1-C2-N4-C5 -180°; C2-N4-C5-N6 -180°; N7-C8-N9-C10 180°; C8-N9-C10-O11 0°; N9-C10-N12-C13 1°; hydrogen bond N9-H···N14 1.91 Å; hydrogen bond N18-H···O3 2.16 Å; hydrogen bond N18-H···O11 2.15 Å | 12.4 |
| 4 | C1-C2-N4-C5 179°; C2-N4-C5-N6 177°; N7-C8-N9-C10 112°; C8-N9-C10-O11 -171°; N9-C10-N12-C13 178°; hydrogen bond N17-H···O11 2.07 Å; hydrogen bond N18-H···O3 2.04 Å | 20.9 |
| 5 | C1-C2-N4-C5 1°; C2-N4-C5-N6 -1°; N7-C8-N9-C10 179°; C8-N9-C10-O11 0°; N9-C10-N12-C13 -180°; hydrogen bond N17-H···O11 2.10 Å; hydrogen bond N18-H···O11 2.07 Å | 33.6 |